# Computed bonds broken and formed (gas phase, 298.15 K, bond dissociation enthalpies in kJ/mol, machine-learned potential, ±1.8 kJ/mol)

C#CC1C=C1 + OO → C#CO + OC1C=C1; broken C-C in C#CC1C=C1 528.1, O-O in OO 209.5; formed C-O in C#CO 512.3, C-O in OC1C=C1 416.1; ΔH 737.6 - 928.4 = -190.8 kJ/mol